Computed enthalpies of isomers (isolated molecules, 298.15 K)

**C15H21NOSi (±3 kJ/mol)**

isomer	ΔH relative to the lowest isomer listed (kJ/mol)
Cc1ccc2cc(O)cc([Si](C)(C)CCN)c2c1	0
C[Si](C)(C)NC(=O)/C(=C/C1CC1)c1ccccc1	5

**C10H11BO4 (±1 kJ/mol)**

isomer	ΔH relative to the lowest isomer listed (kJ/mol)
O=C(O)C/C=C\c1cccc(B(O)O)c1	0
O=C(O)C/C=C/c1cccc(B(O)O)c1	9

**C7H8FNO3 (±2 kJ/mol)**

isomer	ΔH relative to the lowest isomer listed (kJ/mol)
CC(=O)[C@H]1C(=O)NC(=O)[C@@H]1CF	0
N#CCCC(=O)OC(=O)CCF	87
O=C1NC(=O)[C@H](CF)[C@H]1[C@H]1CO1	126
O=C(O)[C@H](CF)Nc1ccco1	138

**C7H8O3S2 (±2 kJ/mol)**

isomer	ΔH relative to the lowest isomer listed (kJ/mol)
C[S@](=O)c1ccc(CC(=O)O)s1	0
CC(=O)c1cscc1S(C)(=O)=O	5
CS(=O)(=O)c1ccc([C@H]2CO2)s1	133